**Electron affinities of radicals, computed (gas phase, 298.15 K, ±0.02 eV)**

radical,anion,electron affinity (eV)
CN(C)CC([NH])(O)C(C)(C)C,CN(C)CC([NH-])(O)C(C)(C)C,1.407
COC(=O)C([NH])(O)CN,COC(=O)C([NH-])(O)CN,1.969
CN(C)CC(N)([O])C(C)(C)C,CN(C)CC(N)([O-])C(C)(C)C,2.291
COC(=O)C(N)([O])CN,COC(=O)C(N)([O-])CN,2.778